Enthalpies of isomers (computed, gas phase, 298.15 K):

C12H29ClN5O3PSi (±1.4 kJ/mol):

isomer: ΔH relative to the lowest isomer listed (kJ/mol)
- C[P@@](CNO)N[C@@]1(Cl)O[C@]1(NN)[C@H](N[C@@H]1CCOC1)[Si](C)(C)C: 23.4
- C[P@@](CNO)N[C@@]1(Cl)O[C@@]1(NN)[C@H](N[C@@H]1CCOC1)[Si](C)(C)C: 22.6
- C[P@@](CNO)N[C@@]1(Cl)O[C@@]1(NN)[C@@H](N[C@H]1CCOC1)[Si](C)(C)C: 19.2
- C[P@@](CNO)N[C@@]1(Cl)O[C@@]1(NN)[C@H](N[C@H]1CCOC1)[Si](C)(C)C: 0.0

C5H7NOS2 (±0.8 kJ/mol):

- C=C[C@@H](SC#N)[S@](C)=O: 1.4
- C=C[C@@H](SC#N)[S@@](C)=O: 0.0

C11H11NO3S (±1.1 kJ/mol):

- C[S@@](=O)[C@H](O)C(=O)Cc1ccc(C#N)cc1: 0.9
- C[S@@](=O)[C@@H](O)C(=O)Cc1ccc(C#N)cc1: 0.0

C16H25ClN2O2S (±1.3 kJ/mol):

- C#C[C@@H]1C[C@@H]2CNC[C@@H](CO)[C@]2(N[C@H]2OCCCS2)C[C@@H]1Cl: 16.5
- C#C[C@@H]1C[C@@H]2CNC[C@H](CO)[C@@]2(N[C@@H]2OCCCS2)C[C@@H]1Cl: 10.4
- C#C[C@@H]1C[C@@H]2CNC[C@H](CO)[C@@]2(N[C@H]2OCCCS2)C[C@@H]1Cl: 0.0

C11H15NS2 (±1 kJ/mol):

- CSc1ccc(/C=N\C2CCCC2)s1: 23.2
- CSc1ccc(/C=N/C2CCCC2)s1: 0.0

C6H15BO3 (±1.9 kJ/mol):

- CC(C)(C)COCB(O)O: 20.5
- CC(C)C[C@@H](CO)B(O)O: 0.0

C8H11NO (±0.8 kJ/mol):

- C=C/C=C\C=C/NC(C)=O: 8.0
- C=C/C=C\C=C\NC(C)=O: 5.4
- C=C/C=C/C=C\NC(C)=O: 2.1
- C=C/C=C/C=C/NC(C)=O: 0.0

C10H19NSi (±0.9 kJ/mol):

- CC#CCN(C)/C=C\[Si](C)(C)C: 21.8
- CC#CCN(C)/C=C/[Si](C)(C)C: 0.0